Calculated reaction enthalpies from bond strengths (isolated molecules, 298.15 K, bond dissociation enthalpies in kJ/mol, ±1.8 kJ/mol)

OCCCBr + hydrogen bromide (Br) → OCBr + bromoethane (CCBr); broken C-C in OCCCBr 356.4, Br-H in hydrogen bromide (Br) 364.7; formed C-Br in OCBr 287.5, C-H in bromoethane (CCBr) 416.6; ΔH 721.1 - 704.1 = 17.0 kJ/mol

CC(C)NC(=O)O + hydrogen bromide (Br) → CC(C)Br + NC(=O)O; broken C-N in CC(C)NC(=O)O 406.7, Br-H in hydrogen bromide (Br) 364.7; formed C-Br in CC(C)Br 297.8, N-H in NC(=O)O 475.7; ΔH 771.4 - 773.5 = -2.1 kJ/mol

CC(=O)C(O)[SiH3] + hydrogen chloride (Cl) → CC(=O)C(O)([SiH3])Cl + hydrogen ([H][H]); broken C-H in CC(=O)C(O)[SiH3] 330.1, Cl-H in hydrogen chloride (Cl) 431.1; formed C-Cl in CC(=O)C(O)([SiH3])Cl 271.0, H-H in hydrogen ([H][H]) 435.4; ΔH 761.2 - 706.4 = 54.8 kJ/mol